A relaxed molecule, calculated positions (Å). Atoms in the order of the SMILES, hydrogens last

Positions:
C1 -0.601 2.120 2.223
C2 -0.635 0.822 1.429
C3 -0.213 1.017 -0.016
C4 -1.129 1.942 -0.812
O5 -0.907 1.611 -2.201
C6 -0.365 0.385 -2.290
O7 0.010 -0.103 -3.317
C8 -0.274 -0.225 -0.901
N9 0.823 -1.151 -0.851
C10 0.779 -2.222 -0.005
C11 1.842 -3.267 -0.225
O12 -0.064 -2.317 0.869
H13 0.398 2.557 2.213
H14 -0.879 1.950 3.261
H15 -1.291 2.861 1.816
H16 0.015 0.079 1.889
H17 -1.640 0.392 1.446
H18 0.807 1.411 -0.059
H19 -0.913 2.999 -0.697
H20 -2.180 1.757 -0.576
H21 -1.209 -0.758 -0.695
H22 1.359 -1.239 -1.700
H23 2.274 -3.532 0.736
H24 1.369 -4.157 -0.637
H25 2.627 -2.936 -0.901

Bonds of each atom but hydrogen, with their lengths:
C1: C2 1.522, H13 1.090, H14 1.088, H15 1.091
C2: C1 1.522, C3 1.518, H16 1.089, H17 1.093
C3: C2 1.518, C4 1.526, C8 1.526, H18 1.094
C4: C3 1.526, O5 1.445, H19 1.085, H20 1.093
O5: C4 1.445, C6 1.343
C6: O5 1.343, O7 1.197, C8 1.520
O7: C6 1.197
C8: C3 1.526, C6 1.520, N9 1.436, H21 1.096
N9: C8 1.436, C10 1.366, H22 1.008
C10: N9 1.366, C11 1.507, O12 1.218
C11: C10 1.507, H23 1.086, H24 1.089, H25 1.088
O12: C10 1.218

Double bonds: C6=O7, C10=O12

SMILES: CC[C@@H]1COC(=O)[C@H]1NC(C)=O